Electron affinities of radicals (computed, gas phase, 298.15 K, ±0.02 eV)

radical	anion	electron affinity (eV)
[NH]Cc1ccnc([N+](=O)[O-])n1	[NH-]Cc1ccnc([N+](=O)[O-])n1	1.698